Reaction energies, computed (gas phase, 298.15 K, ±3 kJ/mol):

{"reaction": "CC(=O)NC1CCC(C(C)(C)C)CC1 + methane (C) = ethane (CC) + CC(=O)NC1CCC(C(C)C)CC1", "delta_h_kj_per_mol": 16, "gibbs_energy_of_reaction_kj_per_mol": 9}
{"reaction": "CC(=O)NC1CCC(C(N)=O)CC1 + water (O) = acetic acid (CC(=O)O) + NC(=O)C1CCC(N)CC1", "delta_h_kj_per_mol": 22, "gibbs_energy_of_reaction_kj_per_mol": 16}
{"reaction": "CC(=O)NC1CCC(CO)CC1 + methane (C) = CC(=O)NC1CCC(C)CC1 + methanol (CO)", "delta_h_kj_per_mol": 22, "gibbs_energy_of_reaction_kj_per_mol": 14}